Conformers, calculated (gas phase, atoms numbered as in the SMILES, hydrogens last, ±0.4 kJ/mol):

C[C@@H]1CN[C@@H]2NCN(C(F)(F)F)[C@@]21NN

conformer,shape,energy above the lowest (kJ/mol)
1,C7-N8-C9-F10 63°; N8-C13-N14-N15 55°; C13-N14-N15-H28 -92°,0.00
2,C7-N8-C9-F10 53°; N8-C13-N14-N15 54°; C13-N14-N15-H28 147°,11.72
3,C7-N8-C9-F10 -57°; N8-C13-N14-N15 70°; C13-N14-N15-H28 106°,18.30
4,C7-N8-C9-F10 -180°; N8-C13-N14-N15 170°; C13-N14-N15-H28 85°,28.20

C[C@@H]1CN[C@@H]2NCN(C(F)(F)F)[C@]21NN

conformer,shape,energy above the lowest (kJ/mol)
1,C7-N8-C9-F10 177°; N8-C13-N14-N15 -70°; C13-N14-N15-H28 144°,0.00
2,C7-N8-C9-F10 -67°; N8-C13-N14-N15 178°; C13-N14-N15-H28 67°; hydrogen bond N15-H···N4 2.15 Å,13.42
3,C7-N8-C9-F10 55°; N8-C13-N14-N15 -50°; C13-N14-N15-H28 -80°,16.35
4,C7-N8-C9-F10 57°; N8-C13-N14-N15 50°; C13-N14-N15-H28 -40°,27.44

C[C@@H]1CN[C@H]2NCN(C(F)(F)F)[C@@]21NN

conformer,shape,energy above the lowest (kJ/mol)
1,C7-N8-C9-F10 -180°; N8-C13-N14-N15 36°; C13-N14-N15-H28 -47°,0.00
2,C7-N8-C9-F10 -56°; N8-C13-N14-N15 -87°; C13-N14-N15-H28 134°,0.97
3,C7-N8-C9-F10 56°; N8-C13-N14-N15 43°; C13-N14-N15-H28 -85°,9.80
4,C7-N8-C9-F10 176°; N8-C13-N14-N15 39°; C13-N14-N15-H28 59°; hydrogen bond N15-H···N6 2.12 Å,12.90
5,C7-N8-C9-F10 54°; N8-C13-N14-N15 -96°; C13-N14-N15-H28 -107°,16.38

CSCC=C=Cc1ccccc1

conformer,shape,energy above the lowest (kJ/mol)
1,C1-S2-C3-C4 -73°; S2-C3-C4-C5 109°; C5-C6-C7-C8 -15°,0.00
2,C1-S2-C3-C4 -67°; S2-C3-C4-C5 112°; C5-C6-C7-C8 -1°,0.52
3,C1-S2-C3-C4 -173°; S2-C3-C4-C5 -112°; C5-C6-C7-C8 -5°,6.36

ONc1cccc(OCc2cnco2)n1

conformer,shape,energy above the lowest (kJ/mol)
1,H16-O1-N2-C3 123°; O1-N2-C3-C4 -26°; C6-C7-O8-C9 -173°; C7-O8-C9-C10 77°; O8-C9-C10-C11 -96°,0.00
2,H16-O1-N2-C3 123°; O1-N2-C3-C4 -28°; C6-C7-O8-C9 175°; C7-O8-C9-C10 -80°; O8-C9-C10-C11 104°,1.27
3,H16-O1-N2-C3 123°; O1-N2-C3-C4 -28°; C6-C7-O8-C9 -178°; C7-O8-C9-C10 178°; O8-C9-C10-C11 109°,1.81
4,H16-O1-N2-C3 -124°; O1-N2-C3-C4 27°; C6-C7-O8-C9 -178°; C7-O8-C9-C10 80°; O8-C9-C10-C11 7°,5.12